Effects of one substituent, calculated (gas phase, 298.15 K, machine-learned potential, ±1.8 kJ/mol)

Bond dissociation enthalpy:

substituent: molecule; product; bond dissociation enthalpy (kJ/mol)
phenoxy: OCCC1C=C(Oc2ccccc2)C1; OCCC1[CH]C(Oc2ccccc2)=C1 + [H]; 386
bromo: OCCC1C=C(Br)C1; OCCC1[CH]C(Br)=C1 + [H]; 387
acetamido: CC(=O)NC1=CC(CCO)C1; CC(=O)NC1=CC(CCO)[CH]1 + [H]; 384
H: OCCC1C=CC1; OCCC1[CH]C=C1 + [H]; 381
2-thienyl: OCCC1C=C(c2cccs2)C1; OCCC1[CH]C(c2cccs2)=C1 + [H]; 388
isopropenyl: C=C(C)C1=CC(CCO)C1; C=C(C)C1=CC(CCO)[CH]1 + [H]; 389
propynyl: CC#CC1=CC(CCO)C1; CC#CC1=CC(CCO)[CH]1 + [H]; 385
trifluoromethoxy: OCCC1C=C(OC(F)(F)F)C1; OCCC1[CH]C(OC(F)(F)F)=C1 + [H]; 387

fluoro: C=CC=C=CCF; [CH]=C=CC=C + [CH2]F; 309
H: C=CC=C=CC; [CH]=C=CC=C + [CH3]; 306
4-nitrophenyl: C=CC=C=CCc1ccc([N+](=O)[O-])cc1; [CH]=C=CC=C + [CH2]c1ccc([N+](=O)[O-])cc1; 253
aminomethyl: C=CC=C=CCCN; [CH]=C=CC=C + [CH2]CN; 305
tert-butyl: C=CC=C=CCC(C)(C)C; [CH]=C=CC=C + [CH2]C(C)(C)C; 308
acetamido: C=CC=C=CCNC(C)=O; [CH]=C=CC=C + [CH2]NC(C)=O; 277
isopropenyl: C=CC=C=CCC(=C)C; [CH]=C=CC=C + [CH2]C(=C)C; 251

Proton affinity:

substituent: molecule; product; proton affinity (kJ/mol)
isopropenyl: C=C(C)CC(=O)Cl; C=C(C)CC(=[OH+])Cl; 772
4-fluorophenyl: O=C(Cl)Cc1ccc(F)cc1; [OH+]=C(Cl)Cc1ccc(F)cc1; 770
4-cyanophenyl: N#Cc1ccc(CC(=O)Cl)cc1; N#Cc1ccc(CC(=[OH+])Cl)cc1; 748
difluoromethyl: O=C(Cl)CC(F)F; [OH+]=C(Cl)CC(F)F; 731
chloro: O=C(Cl)CCl; [OH+]=C(Cl)CCl; 731
ethynyl: C#CCC(=O)Cl; C#CCC(=[OH+])Cl; 753
2-thienyl: O=C(Cl)Cc1cccs1; [OH+]=C(Cl)Cc1cccs1; 777
4-pyridyl: O=C(Cl)Cc1ccncc1; [OH+]=C(Cl)Cc1ccncc1; 755